Tautomeric equilibria (calculated, gas phase, 298.15 K, machine-learned potential, ±0.018 eV)

tautomer A: tautomer B; ΔH (A to B) (eV); ΔG (A to B) (eV); B at equilibrium (%)
- CC(=O)CSCN: C=C(O)CSCN; 0.453; 0.487; <1
- CC(=O)CSCN: CC(O)=CSCN; 0.214; 0.233; <1
- Cc1cnn[nH]1: Cc1cn[nH]n1; -0.161; -0.168; >99
- Cc1cnn[nH]1: Cc1c[nH]nn1; -0.011; -0.015; 64
- Nc1cccc(C(=O)CS)c1: Nc1cccc(C(O)C=S)c1; 0.630; 0.654; <1
- Nc1cccc(C(=O)CS)c1: Nc1cccc(C(O)=CS)c1; 0.537; 0.546; <1
- COC(CCl)(NC(C)=O)OC: C=C(O)NC(CCl)(OC)OC; 1.110; 1.136; <1
- COC(CCl)(NC(C)=O)OC: COC(CCl)(N=C(C)O)OC; 0.512; 0.547; <1